**Tautomeric equilibria (computed, gas phase, 298.15 K, ±0.3 to 0.7 kcal/mol)**

tautomer A: tautomer B; ΔH (A to B) (kcal/mol); ΔG (A to B) (kcal/mol)
C=Cc1ncc[nH]1: CC=C1N=CC=N1; 10.6; 10.6
CC(=O)Nc1c[nH]c(Br)n1: CC(=O)Nc1cnc(Br)[nH]1; 2.5; 2.4
CC(=O)Nc1c[nH]c(Br)n1: C=C(O)Nc1c[nH]c(Br)n1; 26.3; 26.6
CC(=O)Nc1c[nH]c(Br)n1: C=C(O)Nc1cnc(Br)[nH]1; 28.8; 28.9
CC(=O)Nc1c[nH]c(Br)n1: CC(O)=Nc1cnc(Br)[nH]1; 13.0; 13.8
CC(=O)Nc1c[nH]c(C#N)n1: CC(O)=Nc1c[nH]c(C#N)n1; 7.1; 8.0
CC(=O)Nc1c[nH]c(C#N)n1: C=C(O)Nc1cnc(C#N)[nH]1; 29.0; 29.2
CC(=O)Nc1c[nH]c(C#N)n1: CC(=O)Nc1cnc(C#N)[nH]1; 2.0; 2.1
CC(=O)Nc1c[nH]c(C#N)n1: C=C(O)Nc1c[nH]c(C#N)n1; 26.4; 26.8
CC(=O)Nc1c[nH]c(C(=O)O)n1: C=C(O)NC1=NC(C(=O)O)N=C1; 40.9; 41.4
CC(=O)Nc1c[nH]c(C(=O)O)n1: CC(O)=Nc1c[nH]c(C(=O)O)n1; 7.6; 8.4
CC(=O)Nc1c[nH]c(C(=O)O)n1: CC(=O)N=C1C=NC(=C(O)O)N1; 32.2; 32.4
CC(=O)Nc1c[nH]c(C(=O)O)n1: C=C(O)N=C1C=NC(=C(O)O)N1; 55.3; 55.9
CC(=O)Nc1c[nH]c(C(C)=O)n1: C=C(O)c1nc(N=C(C)O)c[nH]1; 19.8; 21.4
CC(=O)Nc1c[nH]c(C(C)=O)n1: C=C(O)Nc1cnc(C(C)=O)[nH]1; 28.8; 29.1
CC(=O)Nc1c[nH]c(C(C)=O)n1: CC(=O)NC1=NC(=C(C)O)N=C1; 13.5; 14.2
CC(=O)Nc1c[nH]c(C(C)=O)n1: C=C(O)Nc1c[nH]c(C(C)=O)n1; 26.2; 26.8
CC(=O)Nc1c[nH]c(C(N)=O)n1: CC(=O)N=C1C=NC(C(N)=O)N1; 22.4; 22.9
CC(=O)Nc1c[nH]c(C(N)=O)n1: C=C(O)N=C1C=NC(=C(N)O)N1; 56.0; 56.9
CC(=O)Nc1c[nH]c(C(N)=O)n1: C=C(O)Nc1c[nH]c(C(=N)O)n1; 40.5; 41.3
CC(=O)Nc1c[nH]c(C(N)=O)n1: CC(O)=Nc1cnc(C(N)=O)[nH]1; 12.7; 13.5
CC(=O)Nc1c[nH]c(C2CC2)n1: C=C(O)Nc1cnc(C2CC2)[nH]1; 30.2; 30.5
CC(=O)Nc1c[nH]c(C2CC2)n1: C=C(O)Nc1c[nH]c(C2CC2)n1; 25.2; 25.9
CC(=O)Nc1c[nH]c(C2CC2)n1: CC(O)=Nc1c[nH]c(C2CC2)n1; 6.1; 7.0
CC(=O)Nc1c[nH]c(C2CC2)n1: CC(O)=Nc1cnc(C2CC2)[nH]1; 13.2; 14.0
CC(=O)Nc1c[nH]c(CN)n1: C=C(O)Nc1cnc(CN)[nH]1; 29.1; 29.2
CC(=O)Nc1c[nH]c(CN)n1: CC(=O)Nc1cnc(CN)[nH]1; 3.6; 3.3
CC(=O)Nc1c[nH]c(CN)n1: CC(O)=Nc1cnc(CN)[nH]1; 13.3; 13.9
CC(=O)Nc1c[nH]c(CN)n1: CC(O)=Nc1c[nH]c(CN)n1; 5.9; 6.8
CC(=O)Nc1c[nH]c(Cc2ccccc2)n1: CC(O)=Nc1c[nH]c(Cc2ccccc2)n1; 5.9; 6.9
CC(=O)Nc1c[nH]c(Cc2ccccc2)n1: C=C(O)Nc1cnc(Cc2ccccc2)[nH]1; 29.0; 29.3
CC(=O)Nc1c[nH]c(Cc2ccccc2)n1: C=C(O)Nc1c[nH]c(Cc2ccccc2)n1; 25.1; 25.9
CC(=O)Nc1c[nH]c(Cc2ccccc2)n1: CC(=O)Nc1cnc(Cc2ccccc2)[nH]1; 3.0; 3.1
CC(=O)Nc1c[nH]c(Cl)n1: C=C(O)Nc1c[nH]c(Cl)n1; 26.3; 26.6
CC(=O)Nc1c[nH]c(Cl)n1: CC(=O)Nc1cnc(Cl)[nH]1; 2.5; 2.5
CC(=O)Nc1c[nH]c(Cl)n1: C=C(O)Nc1cnc(Cl)[nH]1; 28.8; 28.9
CC(=O)Nc1c[nH]c(Cl)n1: CC(O)=Nc1cnc(Cl)[nH]1; 13.0; 13.8
CC(=O)Nc1c[nH]c(S(C)(=O)=O)n1: CC(O)=Nc1cnc(S(C)(=O)=O)[nH]1; 13.0; 13.8
CC(=O)Nc1c[nH]c(S(C)(=O)=O)n1: CC(O)=Nc1c[nH]c(S(C)(=O)=O)n1; 11.8; 12.2
CC(=O)Nc1c[nH]c(S(C)(=O)=O)n1: CC(=O)Nc1cnc(S(C)(=O)=O)[nH]1; 3.0; 2.9
CC(=O)Nc1c[nH]c(S(C)(=O)=O)n1: C=C(O)Nc1cnc(S(C)(=O)=O)[nH]1; 28.9; 29.2